Distorted molecules, calculated positions (pm), displacements from the relaxed shape (pm), forces (nN, ±0.014) and work on the way back, half of force times distance (zJ). Atoms in the order of the SMILES, hydrogens last

C=C(CCl)CO/C=C/c1ccc(Cl)cc1

27
positions, displacements, forces, work
C 386.2 252.2 -12.7 0.4 -4.1 5.0 1.582 4.306 -4.333 19
C 282.9 221.5 -92.8 -0.4 7.7 -1.2 -0.588 -6.221 6.894 28
C 263.5 263.4 -224.9 5.6 -5.1 3.3 -4.846 5.963 -5.579 38
Cl 277.7 139.6 -355.2 4.4 -0.3 -2.5 -0.395 -0.321 0.780 2
C 184.0 107.6 -35.3 -4.8 -1.4 6.7 0.601 4.433 -14.745 54
O 52.8 155.4 -54.8 -4.0 -5.9 -2.7 10.532 9.218 -4.088 43
C -37.7 85.5 -20.9 5.4 7.0 -6.8 -10.049 -14.450 8.980 108
C -21.3 -45.9 45.0 10.5 1.1 13.6 -7.676 7.488 -3.307 59
C -139.4 -126.7 77.1 7.5 2.3 6.5 -2.356 -4.997 0.177 14
C -134.1 -270.8 67.7 1.2 -2.5 -0.4 -6.917 6.231 3.483 13
C -243.0 -350.2 104.2 -1.5 0.5 1.3 -0.993 1.717 1.175 -2
C -363.0 -292.4 156.3 -1.3 0.8 14.9 5.098 3.981 -3.149 25
Cl -487.7 -395.5 171.5 7.1 -0.8 -14.6 -4.353 -2.597 1.318 24
C -375.9 -145.7 155.1 0.3 9.4 9.0 -10.741 -9.119 2.641 33
C -269.9 -87.3 113.0 -0.9 -13.2 1.4 7.090 14.812 -0.848 102
H 454.4 327.9 -65.7 -1.6 -1.1 -9.9 -0.883 -1.898 2.012 8
H 407.0 232.0 90.2 5.4 12.9 7.6 -0.520 -0.746 0.386 5
H 332.8 343.3 -264.3 3.3 -2.5 -10.6 -1.219 -1.109 1.512 9
H 144.3 311.9 -228.5 -12.3 5.4 8.6 5.396 -2.318 -0.397 41
H 198.1 20.4 -101.9 1.7 1.5 1.6 -0.074 0.093 1.167 -1
H 209.5 98.6 55.2 -1.5 15.4 -6.6 2.066 -2.025 11.365 55
H -136.2 133.6 -19.2 2.7 6.4 6.9 0.347 -0.630 -0.504 3
H 63.6 -99.8 43.1 -1.6 -5.2 5.9 4.816 -2.052 -0.149 -1
H -48.0 -297.9 33.9 -6.5 15.2 -3.8 7.905 -4.553 -3.215 54
H -243.0 -457.3 93.9 -11.5 0.8 -6.4 0.359 -0.225 -0.078 2
H -492.0 -106.0 176.0 -22.1 6.1 -1.9 5.932 -0.954 -0.729 68
H -275.4 33.4 123.7 4.7 0.3 4.5 -0.114 -4.025 -0.765 3

Sum of the work: 804 zJ. Energy above the relaxed shape: 818 zJ

C[S@@](=O)C[C@H](CO)Oc1ccccc1

28
positions, displacements, forces, work
C 302.5 84.6 183.9 -0.6 -1.8 2.2 1.285 1.160 -2.250 4
S 219.4 243.2 159.8 -0.5 -0.8 -1.3 0.530 -0.085 0.534 0
O 275.0 304.6 35.6 0.0 -0.2 -0.6 0.009 -0.130 0.001 0
C 53.7 182.6 127.0 0.5 -1.2 0.1 0.236 2.278 -0.792 1
C 31.9 81.0 19.0 -0.3 1.5 0.9 -1.032 -1.237 0.054 1
C 73.0 124.7 -119.9 -1.2 0.4 2.0 0.697 -0.301 -1.499 2
O 213.8 111.5 -140.9 1.0 0.9 0.9 -1.071 0.091 0.404 0
O -112.1 57.5 24.6 -3.9 2.1 2.3 1.517 -0.324 -0.324 4
C -156.7 -63.9 -21.1 -2.2 1.2 1.8 3.559 -1.762 -1.517 6
C -74.3 -165.3 -83.2 1.4 -1.5 -1.9 -1.082 2.715 1.495 4
C -136.8 -284.4 -122.9 -1.6 -1.0 -1.3 2.880 2.469 1.033 4
C -268.5 -304.2 -102.5 2.6 0.7 2.3 -4.040 -2.518 -1.204 8
C -347.8 -203.2 -48.5 1.3 1.7 -1.5 -1.271 -1.734 0.402 3
C -290.1 -87.5 -4.9 1.5 -1.8 1.5 -2.181 2.896 1.044 3
H 306.4 33.7 87.1 2.3 -0.1 0.7 -0.314 -0.090 0.328 0
H 255.8 28.2 259.7 3.3 -0.4 0.8 -1.054 -1.019 1.297 1
H 405.1 106.5 211.8 0.5 -2.9 -1.3 0.034 0.270 0.248 1
H 20.8 147.8 222.0 4.4 2.1 -0.4 -0.663 -0.667 1.238 2
H -0.1 277.7 105.7 3.2 3.7 2.8 0.198 -1.091 0.004 2
H 85.8 -12.4 42.6 -0.3 -0.3 -0.9 -0.472 0.530 0.043 0
H 42.1 228.1 -138.4 1.5 1.0 -0.1 -0.218 -0.170 0.031 0
H 25.6 59.0 -194.4 1.6 -1.8 0.3 0.005 0.534 0.554 0
H 251.5 189.9 -97.8 -3.4 3.5 -0.4 0.461 -0.010 0.046 1
H 33.1 -144.7 -95.8 3.0 4.9 1.6 -1.151 -0.795 -0.196 4
H -73.1 -357.5 -162.5 0.4 2.1 4.5 0.853 -1.722 -1.053 4
H -316.8 -399.9 -138.0 -0.8 -2.0 -1.5 0.974 1.914 0.893 3
H -454.7 -220.4 -32.2 0.5 -0.4 1.0 0.740 0.199 -0.284 0
H -349.0 -4.1 39.5 1.5 3.2 0.5 0.574 -1.398 -0.526 2

Sum of the work: 61 zJ. Energy above the relaxed shape: 61 zJ

COC(=O)C/C(C=O)=N\O

17
positions, displacements, forces, work
C -30.9 211.5 198.9 4.5 -8.4 -14.1 2.693 8.785 6.901 79
O 1.5 187.3 72.7 -4.7 6.7 -8.9 -1.124 -4.804 -5.204 -10
C -33.2 42.2 38.9 -7.2 -12.6 -10.1 8.955 10.755 -3.567 82
O -64.0 -25.7 121.3 19.6 -4.4 -0.8 -5.549 -8.475 9.233 39
C 21.2 15.7 -93.8 4.2 -8.4 -1.2 12.413 -2.632 4.064 -35
C 38.3 -132.3 -116.4 24.9 -10.0 3.5 -18.810 8.821 -13.235 301
C -73.2 -179.7 -213.4 21.1 1.6 -11.0 -1.737 -1.616 2.047 31
O -170.9 -117.2 -251.1 9.8 -2.9 2.9 2.129 0.898 0.416 -10
N 103.4 -216.6 -66.2 5.4 -8.3 10.4 1.082 -9.231 -1.119 -35
O 187.2 -145.8 -4.9 -8.6 2.6 -5.4 13.985 -1.944 10.932 92
H 23.3 156.6 281.2 11.7 0.0 -6.5 -0.562 0.567 -1.776 -2
H -6.6 341.5 217.9 -3.2 18.7 -6.0 0.020 -5.830 -0.740 52
H -131.4 224.4 226.6 12.0 12.6 4.4 -2.855 -1.398 -0.222 26
H 139.1 61.8 -99.2 22.4 -2.6 9.5 -5.957 -0.991 0.181 65
H -49.5 67.8 -135.9 2.8 -6.5 24.2 -5.021 3.542 -7.616 111
H -78.6 -287.8 -229.9 11.1 2.8 -16.7 1.148 -0.414 -0.363 -9
H 247.0 -220.8 29.4 -3.2 2.0 1.6 -0.812 3.966 0.068 -5

Sum of the work: 773 zJ. Energy above the relaxed shape: 818 zJ

CS(=O)(=O)/C(O)=C/C(=O)CCF

21
positions, displacements, forces, work
C 20.4 278.6 -214.8 14.4 -8.5 11.2 -14.300 6.350 -9.416 183
S -39.5 120.0 -255.7 -4.6 2.1 -4.2 21.556 -3.814 5.551 65
O 87.8 50.3 -311.4 7.7 2.2 -11.5 -7.498 3.088 3.007 43
O -158.6 112.5 -312.7 0.9 1.7 8.4 -13.281 0.184 -7.847 39
C -73.5 57.5 -90.5 -9.6 -3.6 -6.3 2.983 -3.692 6.247 27
O -153.4 131.8 -19.5 0.5 -0.8 -0.2 0.486 0.054 -3.619 0
C -1.4 -61.9 -19.7 -2.7 -14.9 16.5 0.910 9.601 -21.517 250
C -36.9 -97.8 94.6 -7.7 -4.3 -3.5 -4.828 -1.779 14.804 3
O -132.0 -25.6 166.7 -20.6 9.2 -2.2 5.246 -4.793 -3.370 72
C 54.8 -217.5 146.8 15.0 -0.2 -3.3 -14.775 -1.812 2.571 115
C 57.0 -209.0 295.0 -23.0 -6.5 0.3 22.022 -6.204 -11.211 235
F 180.3 -113.3 303.0 -0.5 -5.9 -0.7 -1.609 0.352 0.768 1
H 16.1 337.1 -336.9 -5.8 8.4 -11.6 1.407 -2.909 6.029 51
H 98.3 290.2 -154.8 1.4 -2.9 12.0 5.468 0.515 3.574 -25
H -93.9 343.8 -174.4 -16.4 7.8 2.3 5.926 -3.234 -1.090 62
H -163.9 79.0 65.0 -1.6 -10.0 -4.6 -0.036 -1.290 2.663 0
H 65.2 -102.9 -102.7 -9.5 -6.6 -4.8 -0.923 -0.124 3.169 3
H -26.8 -318.5 148.4 4.4 -18.5 7.1 2.862 3.811 -1.335 34
H 126.7 -242.3 73.7 0.0 -0.7 -15.3 2.462 -0.191 0.638 5
H 127.9 -292.7 326.4 8.7 3.3 -7.9 -3.188 0.314 0.245 14
H 10.0 -175.1 365.5 13.5 -6.9 10.3 -10.886 5.572 10.140 40

Sum of the work: 1218 zJ. Energy above the relaxed shape: 1333 zJ